Geometry (calculated, isolated molecules, Å, at the energy minimum)

32
C9H12F3N3O5
C -0.5815 0.6275 -0.2937
N 0.2940 -0.2036 0.5123
H 0.4001 -2.1349 1.3129
C 4.4676 -0.7560 -0.5395
N -1.5080 -1.8152 0.6045
H -3.2140 -0.8295 1.3448
C 1.6127 -0.1560 0.1330
F -1.9490 3.3673 0.1103
N 2.4689 -0.8875 0.9442
H -0.5822 -1.0076 2.2632
H -1.8358 1.0633 1.3672
C -3.0837 2.6627 0.0514
O -0.6198 -0.9976 -2.1001
C 3.8312 -1.1449 0.7588
O 4.4256 -1.6940 1.6589
H -3.1278 -0.9864 -0.4054
H 4.4797 0.3259 -0.6406
F -3.6164 2.6988 1.2784
C -1.9583 0.6219 0.3777
O -2.8912 1.4058 -0.3780
C -2.5399 -0.7890 0.4885
H -0.8461 0.8189 -3.4724
F -3.9103 3.2612 -0.7803
H 5.4764 -1.1540 -0.5389
H -1.2535 -2.1275 -0.3239
H 3.8974 -1.1413 -1.3810
H 2.1464 -1.1865 1.8498
C -0.3257 -1.3289 1.2516
O -0.7905 1.1838 -2.5795
C -0.6530 0.1529 -1.7436
H -0.1933 1.6427 -0.3134
O 1.9801 0.5078 -0.8172
SMILES: CC(=O)NC(=O)N1CNC[C@H](OC(F)(F)F)[C@@H]1C(=O)O

33
C13H10N6O4
O 3.8592 -4.5205 -0.1680
C 0.2653 -1.7683 0.7300
C -0.8485 -0.9830 0.4369
C -1.4827 -0.3826 1.5020
H -3.4442 0.2538 2.0914
H -1.3734 -0.1804 3.6543
H 0.4599 3.8535 -3.4530
H 2.2473 -3.1799 1.0117
C -2.2970 1.9472 1.5928
N -0.4109 4.5828 -0.2606
O 0.6001 -2.3371 -1.5412
C 2.7672 -4.0060 -2.2308
N -0.7734 2.6616 -1.6395
O -2.5136 2.5149 2.6390
N 0.7410 -1.9518 1.9565
C -2.6905 0.5051 1.3481
N 2.0680 -3.1879 0.0149
H 2.7790 -3.0061 -2.6574
H 3.5632 -4.6142 -2.6458
C -1.0572 3.9594 0.7030
O 0.9140 5.5937 -2.5203
H -3.0990 0.3945 0.3467
C 0.9885 -2.4574 -0.3981
C 0.4222 4.4982 -2.5635
N 0.1393 -1.3727 2.9917
N -1.4243 2.0379 -0.6597
C -1.5677 2.6677 0.4975
H -1.1706 -0.8628 -0.5872
H -1.1868 4.4577 1.6540
C -0.9323 -0.6192 2.7681
C 2.9671 -3.9487 -0.7479
H 1.7938 -4.4307 -2.4659
C -0.3030 3.8814 -1.3997
SMILES: CC(=O)NC(=O)c1cc(CC(=O)c2cnc(C=O)nn2)cnn1